Relaxed molecules: computed positions (Å); atoms in the order of the SMILES, hydrogens last

FCCc1cccc(Cl)c1

atom,x (Å),y (Å),z (Å)
F1,-1.077,3.627,-0.282
C2,-0.985,2.252,-0.442
C3,0.154,1.715,0.399
C4,0.274,0.226,0.223
C5,1.059,-0.310,-0.796
C6,1.133,-1.685,-0.985
C7,0.421,-2.548,-0.160
C8,-0.364,-2.009,0.849
Cl9,-1.256,-3.067,1.889
C10,-0.444,-0.637,1.049
H11,-0.820,2.050,-1.500
H12,-1.937,1.817,-0.139
H13,1.078,2.209,0.098
H14,-0.030,1.963,1.445
H15,1.623,0.353,-1.439
H16,1.752,-2.089,-1.772
H17,0.473,-3.619,-0.289
H18,-1.057,-0.249,1.851

CC(=O)NCC(=O)O/N=C\c1ccc(C)cc1

atom,x (Å),y (Å),z (Å)
C1,1.591,-0.016,-6.460
C2,1.723,-0.560,-5.059
O3,2.398,-1.542,-4.799
N4,1.032,0.102,-4.101
C5,1.070,-0.350,-2.737
C6,0.188,0.555,-1.919
O7,-0.430,1.482,-2.366
O8,0.080,0.303,-0.589
N9,0.867,-0.798,-0.174
C10,0.711,-1.049,1.072
C11,-0.102,-0.460,2.136
C12,-0.982,0.625,2.005
C13,-1.704,1.067,3.104
C14,-1.583,0.460,4.356
C15,-2.369,0.968,5.529
C16,-0.708,-0.615,4.482
C17,0.020,-1.067,3.392
H18,1.018,-0.725,-7.054
H19,1.102,0.955,-6.493
H20,2.583,0.059,-6.895
H21,0.464,0.905,-4.309
H22,2.083,-0.341,-2.335
H23,0.727,-1.382,-2.644
H24,1.326,-1.892,1.369
H25,-1.104,1.116,1.056
H26,-2.379,1.904,2.983
H27,-2.326,0.271,6.362
H28,-1.976,1.927,5.869
H29,-3.414,1.118,5.261
H30,-0.598,-1.107,5.440
H31,0.692,-1.907,3.509

CC(=O)CC1=C[C@@H]1Oc1ccccc1

atom,x (Å),y (Å),z (Å)
C1,2.897,2.404,-0.777
C2,1.489,1.925,-1.006
O3,1.156,1.344,-2.012
C4,0.506,2.219,0.117
C5,-0.886,1.882,-0.228
C6,-2.145,2.201,-0.327
C7,-1.809,0.802,-0.641
O8,-2.198,-0.173,0.312
C9,-1.384,-1.259,0.429
C10,-0.201,-1.426,-0.287
C11,0.563,-2.574,-0.079
C12,0.163,-3.546,0.825
C13,-1.025,-3.370,1.532
C14,-1.797,-2.235,1.338
H15,3.556,1.989,-1.533
H16,3.241,2.128,0.219
H17,2.918,3.493,-0.839
H18,0.601,3.265,0.412
H19,0.821,1.622,0.980
H20,-2.933,2.924,-0.228
H21,-1.821,0.408,-1.652
H22,0.126,-0.684,-1.001
H23,1.478,-2.701,-0.642
H24,0.761,-4.434,0.975
H25,-1.353,-4.120,2.238
H26,-2.721,-2.083,1.876